Calculated reaction energies (gas phase, 298.15 K, ±0.8 kcal/mol):

| reaction | type | ΔH (kcal/mol) |
| --- | --- | --- |
| NC(=O)c1ncno1 + O[N+](=O)[O-] -> NC(=O)c1nc([N+](=O)[O-])no1 + O | nitration of the aromatic ring with nitric acid | -16.5 |
| NC(=O)c1ncno1 + C -> Cc1ncno1 + NC=O | exchange of groups with methane | 1.4 |
| NC(=O)c1ncno1 + ClCl -> NC(=O)c1nc(Cl)no1 + Cl | chlorination of the aromatic ring | -25.0 |
| NC(=O)c1ncno1 + O -> N + O=C(O)c1ncno1 | hydrolysis of the C(=O)-N bond | 6.4 |
| C#Cc1ncccc1OC(C)=O + C -> C#Cc1ncccc1OC=O + CC | exchange of groups with methane | 10.8 |
| C#Cc1ncccc1OC(C)=O + O[N+](=O)[O-] -> C#Cc1nccc([N+](=O)[O-])c1OC(C)=O + O | nitration of the aromatic ring with nitric acid | -23.5 |
| C#Cc1ncccc1OC(C)=O + C -> C#C + CC(=O)Oc1cccnc1C | exchange of groups with methane | 3.7 |
| C#Cc1ncccc1OC(C)=O + ClCl -> C#Cc1nc(Cl)ccc1OC(C)=O + Cl | chlorination of the aromatic ring | -29.8 |
| C#Cc1ncccc1OC(C)=O + O -> C#Cc1ncccc1O + CC(=O)O | hydrolysis of the C(=O)-O bond | -5.3 |
| C#Cc1ncccc1OC(C)=O + ClCl -> C#Cc1nccc(Cl)c1OC(C)=O + Cl | chlorination of the aromatic ring | -27.7 |
| C#Cc1ncccc1OC(C)=O + [H][H] -> C=Cc1ncccc1OC(C)=O | hydrogenation of the C#C bond to C=C | -43.8 |
| C#Cc1ncccc1OC(C)=O + ClCl -> C#Cc1ncccc1OC(=O)CCl + Cl | chlorination of a saturated carbon | -22.5 |
| Fc1ccc2nc[nH]c2c1 + ClCl -> Fc1cc2[nH]cnc2cc1Cl + Cl | chlorination of the aromatic ring | -26.1 |
| Fc1ccc2nc[nH]c2c1 + O[N+](=O)[O-] -> O=[N+]([O-])c1c(F)ccc2nc[nH]c12 + O | nitration of the aromatic ring with nitric acid | -26.3 |
| Fc1ccc2nc[nH]c2c1 + ClCl -> Fc1cc(Cl)c2nc[nH]c2c1 + Cl | chlorination of the aromatic ring | -27.5 |
| Fc1ccc2nc[nH]c2c1 + O[N+](=O)[O-] -> O=[N+]([O-])c1nc2ccc(F)cc2[nH]1 + O | nitration of the aromatic ring with nitric acid | -25.3 |
| COC(=O)c1cc(NC(C)=O)cc(OC(C)=O)n1 + C -> CC(=O)Nc1cc(C)nc(OC(C)=O)c1 + COC=O | exchange of groups with methane | 5.6 |
| COC(=O)c1cc(NC(C)=O)cc(OC(C)=O)n1 + O -> CC(=O)O + COC(=O)c1cc(NC(C)=O)cc(O)n1 | hydrolysis of the C(=O)-O bond | -7.3 |
| COC(=O)c1cc(NC(C)=O)cc(OC(C)=O)n1 + O[N+](=O)[O-] -> COC(=O)c1nc(OC(C)=O)cc(NC(C)=O)c1[N+](=O)[O-] + O | nitration of the aromatic ring with nitric acid | -22.4 |
| COC(=O)c1cc(NC(C)=O)cc(OC(C)=O)n1 + O[N+](=O)[O-] -> COC(=O)c1cc(NC(C)=O)c([N+](=O)[O-])c(OC(C)=O)n1 + O | nitration of the aromatic ring with nitric acid | -23.3 |
| COC(=O)c1cc(NC(C)=O)cc(OC(C)=O)n1 + O -> CC(=O)O + COC(=O)c1cc(N)cc(OC(C)=O)n1 | hydrolysis of the C(=O)-N bond | 0.0 |
| COC(=O)c1cc(NC(C)=O)cc(OC(C)=O)n1 + C -> CC + COC(=O)c1cc(NC(C)=O)cc(OC=O)n1 | exchange of groups with methane | 9.6 |
| COC(=O)c1cc(NC(C)=O)cc(OC(C)=O)n1 + ClCl -> COC(=O)c1cc(NC(C)=O)c(Cl)c(OC(C)=O)n1 + Cl | chlorination of the aromatic ring | -27.2 |
| COC(=O)c1cc(NC(C)=O)cc(OC(C)=O)n1 + ClCl -> COC(=O)c1nc(OC(C)=O)cc(NC(C)=O)c1Cl + Cl | chlorination of the aromatic ring | -24.3 |